Calculated conformers (gas phase, atoms numbered as in the SMILES, hydrogens last, ±0.1 kcal/mol)

**C=CO[C@@H](/C=C\C(=O)OC)C(F)(F)F**

| conformer | shape | relative energy (kcal/mol) |
| --- | --- | --- |
| 1 | C1-C2-O3-C4 1°; C2-O3-C4-C5 83°; O3-C4-C5-C6 -135°; C5-C6-C7-O8 2°; C6-C7-O9-C10 -179° | 0.00 |
| 2 | C1-C2-O3-C4 -167°; C2-O3-C4-C5 81°; O3-C4-C5-C6 -114°; C5-C6-C7-O8 12°; C6-C7-O9-C10 -180° | 1.60 |
| 3 | C1-C2-O3-C4 171°; C2-O3-C4-C5 150°; O3-C4-C5-C6 -140°; C5-C6-C7-O8 -2°; C6-C7-O9-C10 180° | 1.76 |
| 4 | C1-C2-O3-C4 10°; C2-O3-C4-C5 143°; O3-C4-C5-C6 -142°; C5-C6-C7-O8 -179°; C6-C7-O9-C10 -180° | 3.36 |

**C=CO[C@@H](/C=C\C(=O)OC)C1CCC1**

| conformer | shape | relative energy (kcal/mol) |
| --- | --- | --- |
| 1 | C1-C2-O3-C4 -1°; C2-O3-C4-C5 75°; O3-C4-C5-C6 -157°; C5-C6-C7-O8 -7°; C6-C7-O9-C10 180° | 0.00 |
| 2 | C1-C2-O3-C4 -167°; C2-O3-C4-C5 74°; O3-C4-C5-C6 -152°; C5-C6-C7-O8 -9°; C6-C7-O9-C10 180° | 0.54 |
| 3 | C1-C2-O3-C4 -1°; C2-O3-C4-C5 75°; O3-C4-C5-C6 -156°; C5-C6-C7-O8 174°; C6-C7-O9-C10 179° | 0.62 |
| 4 | C1-C2-O3-C4 -169°; C2-O3-C4-C5 78°; O3-C4-C5-C6 -118°; C5-C6-C7-O8 2°; C6-C7-O9-C10 -179° | 1.14 |
| 5 | C1-C2-O3-C4 1°; C2-O3-C4-C5 140°; O3-C4-C5-C6 -140°; C5-C6-C7-O8 -9°; C6-C7-O9-C10 -179° | 1.40 |

**C=CO[C@@H](/C=C/C(=O)OC)CC**

| conformer | shape | relative energy (kcal/mol) |
| --- | --- | --- |
| 1 | C1-C2-O3-C4 -6°; C2-O3-C4-C5 81°; O3-C4-C5-C6 7°; C5-C6-C7-O8 1°; C6-C7-O9-C10 179° | 0.00 |
| 2 | C1-C2-O3-C4 -1°; C2-O3-C4-C5 77°; O3-C4-C5-C6 -134°; C5-C6-C7-O8 4°; C6-C7-O9-C10 179° | 0.69 |

**C=CO[C@@H](/C=C\C(=O)OC)c1ccco1**

| conformer | shape | relative energy (kcal/mol) |
| --- | --- | --- |
| 1 | C1-C2-O3-C4 2°; C2-O3-C4-C5 165°; O3-C4-C5-C6 -149°; C5-C6-C7-O8 -5°; C6-C7-O9-C10 179° | 0.00 |
| 2 | C1-C2-O3-C4 179°; C2-O3-C4-C5 172°; O3-C4-C5-C6 -150°; C5-C6-C7-O8 -4°; C6-C7-O9-C10 180° | 1.12 |
| 3 | C1-C2-O3-C4 3°; C2-O3-C4-C5 165°; O3-C4-C5-C6 -140°; C5-C6-C7-O8 -3°; C6-C7-O9-C10 -180° | 1.16 |
| 4 | C1-C2-O3-C4 1°; C2-O3-C4-C5 164°; O3-C4-C5-C6 -147°; C5-C6-C7-O8 176°; C6-C7-O9-C10 180° | 2.29 |

**C=CO[C@@H](/C=C/C(=O)OC)c1ccncc1**

| conformer | shape | relative energy (kcal/mol) |
| --- | --- | --- |
| 1 | C1-C2-O3-C4 4°; C2-O3-C4-C5 165°; O3-C4-C5-C6 2°; C5-C6-C7-O8 1°; C6-C7-O9-C10 179° | 0.00 |
| 2 | C1-C2-O3-C4 4°; C2-O3-C4-C5 162°; O3-C4-C5-C6 130°; C5-C6-C7-O8 -3°; C6-C7-O9-C10 -179° | 0.50 |
| 3 | C1-C2-O3-C4 4°; C2-O3-C4-C5 166°; O3-C4-C5-C6 -128°; C5-C6-C7-O8 1°; C6-C7-O9-C10 180° | 0.66 |
| 4 | C1-C2-O3-C4 4°; C2-O3-C4-C5 165°; O3-C4-C5-C6 1°; C5-C6-C7-O8 -179°; C6-C7-O9-C10 -179° | 0.66 |
| 5 | C1-C2-O3-C4 -7°; C2-O3-C4-C5 81°; O3-C4-C5-C6 6°; C5-C6-C7-O8 2°; C6-C7-O9-C10 180° | 0.91 |

**C=CO[C@@H](/C=C/C(C)(C)C)C(=O)O**

| conformer | shape | relative energy (kcal/mol) |
| --- | --- | --- |
| 1 | C1-C2-O3-C4 -1°; C2-O3-C4-C5 171°; O3-C4-C5-C6 -128°; C5-C6-C7-C8 0°; O3-C4-C11-O12 -33° | 0.00 |
| 2 | C1-C2-O3-C4 1°; C2-O3-C4-C5 170°; O3-C4-C5-C6 3°; C5-C6-C7-C8 0°; O3-C4-C11-O12 152° | 0.06 |
| 3 | C1-C2-O3-C4 -10°; C2-O3-C4-C5 85°; O3-C4-C5-C6 2°; C5-C6-C7-C8 -120°; O3-C4-C11-O12 177° | 0.07 |
| 4 | C1-C2-O3-C4 -3°; C2-O3-C4-C5 79°; O3-C4-C5-C6 -134°; C5-C6-C7-C8 0°; O3-C4-C11-O12 177° | 0.52 |
| 5 | C1-C2-O3-C4 6°; C2-O3-C4-C5 162°; O3-C4-C5-C6 127°; C5-C6-C7-C8 -121°; O3-C4-C11-O12 153° | 0.76 |